Electron affinities of radicals (computed, isolated molecules, 298.15 K, from a machine-learned potential, ±0.5 kcal/mol)

radical: anion; electron affinity (kcal/mol)
- [CH2]C(=O)CCCCCCc1ccccc1: [CH2-]C(=O)CCCCCCc1ccccc1; 45.1
- CC(=O)[CH]CCCCCc1ccccc1: CC(=O)[CH-]CCCCCc1ccccc1; 42.9
- [CH2]C(=O)CCCCCCl: [CH2-]C(=O)CCCCCCl; 48.5
- CC(=O)[CH]CCCCCl: CC(=O)[CH-]CCCCCl; 43.8
- [CH2]C(=O)CCCCCN(C)C: [CH2-]C(=O)CCCCCN(C)C; 43.8
- CC(=O)[CH]CCCCN(C)C: CC(=O)[CH-]CCCCN(C)C; 39.5
- [CH2]C(=O)CCCCCNC(C)=O: [CH2-]C(=O)CCCCCNC(C)=O; 61.1
- CC(=O)[CH]CCCCNC(C)=O: CC(=O)[CH-]CCCCNC(C)=O; 56.4
- CC(=O)CCCCC[N]C(C)=O: CC(=O)CCCCC[N-]C(C)=O; 68.5
- [CH2]C(=O)NCCCCCC(C)=O: [CH2-]C(=O)NCCCCCC(C)=O; 37.2
- [CH2]C(=O)CCCCCS: [CH2-]C(=O)CCCCCS; 51.4
- CC(=O)[CH]CCCCS: CC(=O)[CH-]CCCCS; 48.7
- CC(=O)CCCCC[S]: CC(=O)CCCCC[S-]; 51.6
- [CH2]C(=O)CCCCC[N+](=O)[O-]: [CH2-]C(=O)CCCCC[N+](=O)[O-]; 49.6
- CC(=O)[CH]CCCC[N+](=O)[O-]: CC(=O)[CH-]CCCC[N+](=O)[O-]; 46.7
- [CH2]C(=O)NCCCCCBr: [CH2-]C(=O)NCCCCCBr; 42.0
- CC(=O)[N]CCCCCBr: CC(=O)[N-]CCCCCBr; 67.5
- [CH2]C(=O)NCCCCCC(N)=O: [CH2-]C(=O)NCCCCCC(N)=O; 51.9
- CC(=O)[N]CCCCCC(N)=O: CC(=O)[N-]CCCCCC(N)=O; 77.5
- CC(=O)NCCCC[CH]C(N)=O: CC(=O)NCCCC[CH-]C(N)=O; 50.1
- CC(=O)NCCCCCC([NH])=O: CC(=O)NCCCCCC([NH-])=O; 81.3
- [CH2]C(=O)NCCCCCCN: [CH2-]C(=O)NCCCCCCN; 39.7
- CC(=O)[N]CCCCCCN: CC(=O)[N-]CCCCCCN; 67.7
- [CH2]C(=O)NCCCCCCO: [CH2-]C(=O)NCCCCCCO; 48.1
- CC(=O)[N]CCCCCCO: CC(=O)[N-]CCCCCCO; 71.3
- [CH2]C(=O)NCCCCCN(C)C: [CH2-]C(=O)NCCCCCN(C)C; 34.6
- CC(=O)[N]CCCCCN(C)C: CC(=O)[N-]CCCCCN(C)C; 61.2
- [CH2]C(=O)NCCCCCS: [CH2-]C(=O)NCCCCCS; 41.0
- CC(=O)[N]CCCCCS: CC(=O)[N-]CCCCCS; 66.5
- CC(=O)NCCCCC[S]: CC(=O)NCCCCC[S-]; 62.3